## Geometry and vibrations of C(#C[C@]12CCC[C@@H]1CCNCC2)[C@@H]1CCc2cncnc21, C18H23N3, computed (isolated molecules, Å, at the energy minimum)

44
C(#C[C@]12CCC[C@@H]1CCNCC2)[C@@H]1CCc2cncnc21 C18H23N3
H -1.926 3.026 0.017
C -2.518 -2.441 3.600
C -0.852 1.973 -1.508
H 3.486 1.544 -2.619
H -1.330 -4.745 1.864
C -1.335 -3.344 0.187
C 0.138 -0.195 -0.933
H 1.520 2.381 2.075
H 2.057 0.632 0.499
C -1.940 -3.922 1.483
H -1.229 0.476 4.198
N -2.284 -1.288 4.242
H -1.754 1.360 -1.568
H 1.925 -0.966 -2.988
H 0.516 1.615 -3.756
N -0.711 -0.651 2.554
H -0.872 -4.097 -0.445
C -0.965 -1.802 1.949
H -2.115 -2.845 -0.388
C 2.754 0.870 -2.174
C 1.726 1.665 -1.337
H -2.951 -4.300 1.341
H -0.886 2.660 -2.358
C 1.201 2.528 1.041
C 2.084 1.665 0.143
C -1.870 -2.747 2.419
N -0.234 2.307 0.978
C -0.062 -1.185 -0.271
H 0.621 -2.760 0.922
H -0.418 3.785 -0.420
C 0.557 0.684 -3.185
H 3.119 2.007 0.249
H 1.689 2.699 -1.700
C 1.962 0.092 -3.244
C 0.352 1.039 -1.700
H -0.460 1.339 1.174
H 2.402 0.174 -4.236
H 1.371 3.584 0.810
H -3.245 -3.106 4.051
C -1.403 -0.461 3.686
H -0.218 0.019 -3.566
C -0.880 2.817 -0.216
H 3.304 0.185 -1.528
C -0.326 -2.273 0.660

Vibrational wavenumbers, cm⁻¹: 12, 38, 40, 59, 66, 88, 97, 155, 157, 187, 209, 245, 271, 294, 297, 346, 377, 391, 401, 428, 466, 478, 493, 506, 538, 547, 564, 627, 637, 642, 660, 678, 737, 754, 788, 803, 816, 836, 861, 879, 884, 906, 928, 933, 936, 951, 962, 996, 1005, 1009, 1035, 1040, 1058, 1064, 1074, 1090, 1104, 1116, 1125, 1144, 1162, 1173, 1180, 1191, 1202, 1207, 1228, 1239, 1260, 1261, 1265, 1281, 1288, 1297, 1302, 1312, 1317, 1320, 1343, 1343, 1350, 1352, 1362, 1380, 1386, 1388, 1404, 1410, 1430, 1477, 1478, 1484, 1488, 1492, 1493, 1494, 1505, 1506, 1515, 1523, 1613, 1632, 2302, 3002, 3003, 3010, 3016, 3018, 3028, 3036, 3039, 3050, 3054, 3057, 3063, 3066, 3071, 3079, 3090, 3100, 3106, 3115, 3131, 3168, 3195, 3523
Zero-point energy: 1007.7 kJ/mol
Entropy at 298.15 K (vibrations below 60 cm^-1 counted as 60): 576.3 J/(mol K)
Rotational constants (GHz): 0.549, 0.209, 0.174